## Reaction enthalpies from bond strengths (computed, gas phase, 298.15 K, bond dissociation enthalpies in kJ/mol, from a machine-learned potential, ±2 kJ/mol)

CC(=O)OCC=CC(=O)CCN + chlorine (ClCl) → CC(=O)OCC=CC(=O)C(Cl)CN + hydrogen chloride (Cl): ΔH -115.8 kJ/mol
  broken: C-H in CC(=O)OCC=CC(=O)CCN 390.7, Cl-Cl in chlorine (ClCl) 242.0
  formed: C-Cl in CC(=O)OCC=CC(=O)C(Cl)CN 317.4, H-Cl in hydrogen chloride (Cl) 431.1